Calculated bond lengths and angles of CSC/C(O)=N\O (gas phase, atoms numbered as in the SMILES, hydrogens last)

bond	length (Å)
C1-S2	1.800
S2-C3	1.811
C3-C4	1.488
C4-O5	1.348
C4=N6	1.276
N6-O7	1.413

angle	value (degrees)
C1-S2-C3	99.5
S2-C3-C4	112.1
C3-C4-O5	114.3
C3-C4-N6	127.9
O5-C4-N6	117.8
C4-N6-O7	111.5